# Electron affinities of radicals (computed, isolated molecules, 298.15 K, from a machine-learned potential, ±0.7 kcal/mol)

radical                               anion                                  electron affinity (kcal/mol)
CS(=O)(=O)CC(B([O])OC#N)c1nsc(C=O)n1  CS(=O)(=O)CC(B([O-])OC#N)c1nsc(C=O)n1  116.6